Reaction enthalpies from bond strengths, calculated (isolated molecules, 298.15 K, bond dissociation enthalpies in kJ/mol, ±2 kJ/mol)

C=COCC(=C)C(C)=O + ClCl → Cl + C=COCC(=C)C(=O)CCl: ΔH -99.0 kJ/mol
  broken: H-C in C=COCC(=C)C(C)=O 405.1, Cl-Cl in ClCl 242.0
  formed: H-Cl in Cl 431.1, C-Cl in C=COCC(=C)C(=O)CCl 315.0

C=COCC(=C)CF + N → C=C(CF)COC=CN + [H][H]: ΔH 60.2 kJ/mol
  broken: C-H in C=COCC(=C)CF 471.9, N-H in N 448.6
  formed: C-N in C=C(CF)COC=CN 424.9, H-H in [H][H] 435.4

C=COCC(=C)CO + N → C=C(N)CO + C=COC: ΔH 14.9 kJ/mol
  broken: C-C in C=COCC(=C)CO 410.9, N-H in N 448.6
  formed: C-N in C=C(N)CO 432.6, C-H in C=COC 412.0